Tautomers (calculated, isolated molecules, 298.15 K, ±0.03 eV)

tautomer A,tautomer B,ΔH (A to B) (eV),ΔG (A to B) (eV),B at equilibrium (%)
CC(=O)CC1CSCS1,CC(O)=CC1CSCS1,0.491,0.495,<1
CC(=O)CC1CSCS1,C=C(O)CC1CSCS1,0.517,0.544,<1
CCNC(=O)C(CNC(C)=O)OC(C)=O,C=C(O)NCC(OC(C)=O)=C(O)NCC,2.244,2.271,<1
CCNC(=O)C(CNC(C)=O)OC(C)=O,C=C(O)OC(CN=C(C)O)C(=O)NCC,1.623,1.657,<1
CCNC(=O)C(CNC(C)=O)OC(C)=O,CCNC(O)=C(CNC(C)=O)OC(C)=O,1.114,1.137,<1
CCNC(=O)C(CNC(C)=O)OC(C)=O,C=C(O)NCC(OC(=C)O)=C(O)NCC,3.499,3.529,<1